**Computed conformers of CO[C@@](Cc1nncc(Cl)n1)(c1ncnc2snnc12)[N+](=O)[O-] (isolated molecules, atoms numbered as in the SMILES, hydrogens last, ±0.4 kJ/mol)**

conformer,shape,ΔE (kJ/mol)
1,C1-O2-C3-C4 57°; O2-C3-C4-C5 57°; C3-C4-C5-N6 -93°; O2-C3-C12-N13 145°; O2-C3-N21-O22 -43°,0.0
2,C1-O2-C3-C4 -168°; O2-C3-C4-C5 -179°; C3-C4-C5-N6 124°; O2-C3-C12-N13 103°; O2-C3-N21-O22 -7°,2.1
3,C1-O2-C3-C4 -166°; O2-C3-C4-C5 -179°; C3-C4-C5-N6 -61°; O2-C3-C12-N13 107°; O2-C3-N21-O22 -11°,2.4
4,C1-O2-C3-C4 168°; O2-C3-C4-C5 64°; C3-C4-C5-N6 -110°; O2-C3-C12-N13 -8°; O2-C3-N21-O22 79°,3.9
5,C1-O2-C3-C4 48°; O2-C3-C4-C5 173°; C3-C4-C5-N6 131°; O2-C3-C12-N13 112°; O2-C3-N21-O22 -14°,5.7